**Conformers, computed (gas phase, atoms numbered as in the SMILES, hydrogens last, ±0.1 kcal/mol)**

**CN1N[C@H](/N=C/c2cncc(B(O)O)c2C#N)C[C@H]1CCO**

| conformer | shape | ΔE (kcal/mol) |
| --- | --- | --- |
| 1 | N3-C4-N5-C6 113°; N5-C6-C7-C8 2°; C10-C11-B12-O13 0°; C11-B12-O13-H31 -180°; C11-B12-O14-H32 0°; hydrogen bond O14-H···N17 2.26 Å | 0.00 |
| 2 | N3-C4-N5-C6 119°; N5-C6-C7-C8 5°; C10-C11-B12-O13 162°; C11-B12-O13-H31 3°; C11-B12-O14-H32 -5° | 1.91 |
| 3 | N3-C4-N5-C6 118°; N5-C6-C7-C8 1°; C10-C11-B12-O13 -31°; C11-B12-O13-H31 -6°; C11-B12-O14-H32 178° | 3.87 |
| 4 | N3-C4-N5-C6 117°; N5-C6-C7-C8 4°; C10-C11-B12-O13 -174°; C11-B12-O13-H31 -179°; C11-B12-O14-H32 -179° | 4.90 |
| 5 | N3-C4-N5-C6 122°; N5-C6-C7-C8 2°; C10-C11-B12-O13 173°; C11-B12-O13-H31 179°; C11-B12-O14-H32 179° | 5.03 |

**CN1N[C@H](/N=C/c2cncc(B(O)O)c2C#N)C[C@@H]1CCO**

| conformer | shape | ΔE (kcal/mol) |
| --- | --- | --- |
| 1 | N3-C4-N5-C6 124°; N5-C6-C7-C8 0°; C10-C11-B12-O13 179°; C11-B12-O13-H31 0°; C11-B12-O14-H32 180°; hydrogen bond O13-H···N17 2.26 Å | 0.00 |
| 2 | N3-C4-N5-C6 125°; N5-C6-C7-C8 3°; C10-C11-B12-O13 180°; C11-B12-O13-H31 0°; C11-B12-O14-H32 180°; hydrogen bond O13-H···N17 2.26 Å | 1.55 |
| 3 | N3-C4-N5-C6 128°; N5-C6-C7-C8 1°; C10-C11-B12-O13 -33°; C11-B12-O13-H31 -6°; C11-B12-O14-H32 178° | 4.51 |
| 4 | N3-C4-N5-C6 122°; N5-C6-C7-C8 6°; C10-C11-B12-O13 -13°; C11-B12-O13-H31 -4°; C11-B12-O14-H32 2°; hydrogen bond O14-H···N17 2.29 Å | 5.94 |
| 5 | N3-C4-N5-C6 124°; N5-C6-C7-C8 1°; C10-C11-B12-O13 161°; C11-B12-O13-H31 4°; C11-B12-O14-H32 -5° | 6.05 |